Bonds broken and formed, computed (gas phase, 298.15 K, bond dissociation enthalpies in kcal/mol, ±0.5 kcal/mol)

NC(=O)CNS(=O)(=O)CCO + ClCl -> O=S(=O)(CCO)NCCl + NC(=O)Cl; broken C-C in NC(=O)CNS(=O)(=O)CCO 85.9, Cl-Cl in ClCl 57.8; formed C-Cl in O=S(=O)(CCO)NCCl 80.7, C-Cl in NC(=O)Cl 84.4; ΔH 143.7 - 165.1 = -21.4 kcal/mol

NC(=O)CNS(=O)(=O)CO + C -> CCC(N)=O + NS(=O)(=O)CO; broken C-N in NC(=O)CNS(=O)(=O)CO 89.5, C-H in C 104.7; formed C-C in CCC(N)=O 86.6, N-H in NS(=O)(=O)CO 107.4; ΔH 194.2 - 194.0 = 0.2 kcal/mol